Distorted molecules: calculated positions (Å), displacements from the relaxed shape (Å), forces (eV/Å, ±0.009) and work on the way back, half of force times distance (eV); atoms in the order of the SMILES, hydrogens last

CC(=O)OC(=O)CC(=O)O

atom  x (Å)   y (Å)   z (Å)   dx (Å)  dy (Å)  dz (Å)  Fx (eV/Å)  Fy (eV/Å)  Fz (eV/Å)  work (eV)
C1    1.333   -0.507  -2.135  0.000   0.000   0.000   -0.019     -0.002     -0.004     0.000
C2    1.154   0.076   -0.775  0.000   0.000   0.000   -0.003     -0.008     -0.021     0.000
O3    1.672   -0.293  0.239   0.000   0.000   0.000   -0.039     0.026      0.038      0.000
O4    0.310   1.161   -0.838  0.000   0.000   0.000   0.009      0.009      0.013      0.000
C5    -0.365  1.635   0.264   0.000   0.000   0.000   -0.080     -0.023     -0.059     0.000
O6    -0.746  2.765   0.246   0.000   0.000   0.000   0.003      0.040      -0.010     0.000
C7    -0.643  0.700   1.415   0.000   0.000   0.000   -5.120     0.776      -3.325     0.000
C8    -1.158  -0.662  1.035   0.000   0.000   0.000   -0.137     0.004      -0.083     0.000
O9    -1.329  -1.079  -0.080  0.000   0.000   0.000   0.010      -0.018     0.006      0.000
O10   -1.429  -1.378  2.137   0.000   0.000   0.000   0.026      0.019      -0.003     0.000
H11   0.388   -0.961  -2.431  0.000   0.000   0.000   0.004      0.002      0.005      0.000
H12   2.117   -1.254  -2.111  0.000   0.000   0.000   0.012      -0.008     0.006      0.000
H13   1.567   0.278   -2.849  0.000   0.000   0.000   0.002      0.010      -0.005     0.000
H14   0.155   0.578   1.930   -0.109  0.016   -0.071  5.398      -0.821     3.494      0.425
H15   -1.380  1.192   2.045   0.000   0.000   0.000   -0.067     0.000      -0.054     0.000
H16   -1.753  -2.236  1.836   0.000   0.000   0.000   0.000      -0.006     0.001      0.000

Sum of the work: 0.425 eV. Energy above the relaxed shape: 0.373 eV

COCC(Cc1ccc(F)cc1)(OC)OC

atom  x (Å)   y (Å)   z (Å)   dx (Å)  dy (Å)  dz (Å)  Fx (eV/Å)  Fy (eV/Å)  Fz (eV/Å)  work (eV)
C1    -2.995  -0.913  0.986   -0.008  -0.011  0.012   0.101      -0.149     -1.651     0.009
O2    -1.605  -0.941  1.203   -0.003  -0.029  -0.029  -0.425     0.548      1.410      0.028
C3    -0.869  -1.129  0.055   -0.001  0.019   -0.001  0.212      -1.736     0.086      0.017
C4    0.611   -1.005  0.370   -0.003  -0.026  0.012   -0.147     1.533      -0.282     0.021
C5    0.907   0.456   0.922   -0.023  0.035   0.031   1.978      -2.166     -1.435     0.083
C6    0.385   1.522   0.055   0.017   -0.014  0.000   -1.230     0.818      0.928      0.016
C7    -0.749  2.213   0.505   0.031   0.002   0.035   0.135      0.771      -2.329     0.038
C8    -1.319  3.223   -0.341  0.022   -0.004  -0.044  -1.435     -1.312     4.172      0.105
C9    -0.720  3.550   -1.468  0.013   -0.006  0.026   1.931      -0.232     -2.400     0.018
F10   -1.215  4.494   -2.245  0.051   -0.042  0.001   -0.699     1.063      -0.605     0.040
C11   0.424   2.908   -1.949  0.018   -0.007  -0.006  -0.214     -0.489     1.022      0.003
C12   0.953   1.879   -1.160  0.003   -0.024  -0.001  0.458      0.586      -1.167     0.006
O13   1.082   -1.847  1.343   0.003   -0.003  -0.017  0.109      0.249      1.076      0.009
C14   0.746   -3.202  1.221   -0.024  0.012   0.048   1.501      -0.434     -1.640     0.060
O15   1.204   -1.269  -0.880  -0.016  -0.014  0.008   0.642      0.102      -0.492     0.008
C16   2.631   -1.311  -0.901  -0.004  0.000   -0.020  -0.037     -0.791     0.371      0.004
H17   -3.334  -1.879  0.547   -0.013  -0.016  -0.024  0.090      0.429      0.364      0.008
H18   -3.502  -0.725  1.919   -0.010  -0.009  0.002   0.002      0.076      0.184      0.000
H19   -3.230  -0.127  0.223   0.017   -0.012  -0.038  -0.041     -0.383     0.668      0.011
H20   -1.113  -0.449  -0.718  0.027   -0.015  0.009   -0.286     0.978      -0.809     0.015
H21   -1.086  -2.133  -0.331  -0.032  0.022   0.000   0.210      -0.040     -0.201     0.004
H22   2.026   0.497   0.959   0.014   -0.010  -0.026  -0.877     0.078      0.349      0.011
H23   0.493   0.432   1.896   -0.023  -0.035  -0.001  -0.279     0.362      0.937      0.004
H24   -1.244  1.932   1.406   0.001   0.002   0.000   -0.156     -0.089     0.513      0.000
H25   -2.230  3.718   0.013   -0.002  -0.037  -0.006  0.426      -0.056     -0.394     -0.002
H26   0.828   3.240   -2.892  -0.021  0.035   -0.009  0.184      -0.182     0.014      0.005
H27   1.840   1.373   -1.529  0.004   -0.018  -0.023  -0.148     -0.035     0.168      0.002
H28   -0.280  -3.404  1.425   -0.001  0.008   0.027   -0.796     -0.099     0.180      -0.002
H29   1.400   -3.741  1.896   0.008   0.024   0.023   -0.111     -0.051     0.235      -0.002
H30   1.029   -3.522  0.182   0.036   0.017   0.025   -0.544     -0.060     0.795      0.000
H31   2.963   -1.717  -1.861  0.037   -0.028  -0.004  -0.387     0.168      0.102      0.010
H32   3.105   -0.355  -0.740  0.022   -0.029  -0.005  -0.067     0.526      -0.071     0.008
H33   3.007   -1.972  -0.113  0.004   0.009   -0.009  -0.103     0.019      -0.101     0.000

Sum of the work: 0.537 eV. Energy above the relaxed shape: 0.530 eV

C[S@@](=O)[C@](N)(O)Cc1ccc(F)cc1

atom  x (Å)   y (Å)   z (Å)   dx (Å)  dy (Å)  dz (Å)  Fx (eV/Å)  Fy (eV/Å)  Fz (eV/Å)  work (eV)
C1    -2.511  -1.833  -2.506  -0.035  -0.001  -0.009  2.476      -0.733     1.200      0.048
S2    -2.542  -1.464  -0.744  0.030   -0.051  0.012   -1.106     2.591      -0.685     0.087
O3    -2.354  -2.688  0.018   0.057   0.021   0.041   0.290      -2.122     0.779      -0.002
C4    -0.873  -0.655  -0.556  -0.006  0.016   0.017   0.328      -1.715     -0.388     0.018
N5    -0.653  0.242   -1.586  -0.012  -0.035  0.025   1.782      1.952      -1.897     0.069
O6    0.009   -1.768  -0.674  -0.002  -0.009  -0.040  -0.415     -0.232     0.845      0.015
C7    -0.875  0.002   0.813   -0.008  0.002   0.009   -0.670     1.250      -0.572     -0.001
C8    0.406   0.678   1.134   -0.034  0.000   0.025   1.968      0.103      0.061      0.033
C9    0.584   2.066   0.967   0.021   0.005   -0.019  -2.790     -1.286     -0.069     0.032
C10   1.733   2.703   1.215   -0.041  -0.001  -0.010  2.612      -0.154     0.426      0.056
C11   2.832   1.903   1.579   -0.029  -0.032  -0.014  0.752      2.741      0.267      0.057
F12   4.027   2.508   1.845   -0.008  -0.034  0.016   -0.623     -0.045     -0.266     -0.001
C13   2.764   0.583   1.757   -0.016  0.022   0.025   1.632      -3.307     0.476      0.043
C14   1.557   -0.050  1.511   -0.006  0.012   0.024   -1.461     -0.788     -0.282     0.004
H15   -3.306  -2.469  -2.696  0.029   -0.003  -0.002  -1.702     -1.059     -0.277     0.023
H16   -1.584  -2.407  -2.684  -0.030  -0.024  -0.008  -0.280     0.347      -0.098     0.000
H17   -2.555  -0.955  -3.083  -0.022  -0.030  0.011   -0.086     1.131      -0.589     0.019
H18   0.098   0.945   -1.338  0.007   0.024   0.001   -1.232     -1.137     -0.272     0.018
H19   -0.323  -0.218  -2.471  0.015   -0.022  -0.019  -0.565     0.440      1.433      0.023
H20   -0.482  -2.521  -0.250  -0.006  -0.013  -0.014  0.464      0.513      -0.286     0.003
H21   -1.720  0.733   0.834   -0.041  0.007   0.002   0.615      -0.488     -0.016     0.014
H22   -1.078  -0.739  1.535   0.006   0.036   -0.007  -0.335     -0.981     0.843      0.022
H23   -0.312  2.613   0.715   -0.010  -0.037  0.012   -0.028     0.332      -0.174     0.007
H24   1.851   3.758   1.123   -0.027  -0.017  -0.014  0.056      0.480      -0.034     0.005
H25   3.688   -0.063  2.041   0.033   -0.064  0.016   -1.725     1.517      -0.490     0.081
H26   1.490   -1.146  1.578   0.005   -0.011  -0.003  0.043      0.649      0.064      0.004

Sum of the work: 0.674 eV. Energy above the relaxed shape: 0.675 eV